# Conformers (computed, gas phase, atoms numbered as in the SMILES, hydrogens last, machine-learned potential, ±0.4 kJ/mol)

## N#Cc1ncnc(S)c1C(=O)O

conformer  shape                                                         relative energy (kJ/mol)
1          N6-C7-S8-H14 -3°; C7-C9-C10-O11 10°; C9-C10-O12-H15 -179°     0.00
2          N6-C7-S8-H14 172°; C7-C9-C10-O11 32°; C9-C10-O12-H15 -177°    3.34
3          N6-C7-S8-H14 -174°; C7-C9-C10-O11 132°; C9-C10-O12-H15 -178°  13.46
4          N6-C7-S8-H14 -5°; C7-C9-C10-O11 131°; C9-C10-O12-H15 -2°      28.78

## N#Cc1ncnc2c1CCC[C@@H](CN)CC2

conformer  shape                                         relative energy (kJ/mol)
1          C11-C12-C13-N14 -172°; C12-C13-N14-H27 -77°   0.00
2          C11-C12-C13-N14 -61°; C12-C13-N14-H27 -170°   1.16
3          C11-C12-C13-N14 -169°; C12-C13-N14-H27 -172°  1.80
4          C11-C12-C13-N14 -177°; C12-C13-N14-H27 70°    3.01
5          C11-C12-C13-N14 -62°; C12-C13-N14-H27 63°     4.17

## N#Cc1ncnnc1C(=O)N[C@@H]1CCCCN1

conformer  shape                                                                                 relative energy (kJ/mol)
1          N7-C8-C9-O10 -173°; C8-C9-N11-C12 -176°; C9-N11-C12-C13 -166°; N11 on C12 equatorial  0.00
2          N7-C8-C9-O10 177°; C8-C9-N11-C12 178°; C9-N11-C12-C13 -92°; N11 on C12 equatorial     2.17
3          N7-C8-C9-O10 177°; C8-C9-N11-C12 179°; C9-N11-C12-C13 -81°; N11 on C12 axial          5.80

## N#Cc1nnc(C(=O)O)c(CF)c1CCOCNCCO

conformer  shape                                                                                                                                                                relative energy (kJ/mol)
1          N5-C6-C7-O8 173°; C6-C7-O9-H22 2°; C6-C10-C11-F12 -121°; C10-C13-C14-C15 95°; C13-C14-C15-O16 -61°; hydrogen bond O9-H···N5 1.90 Å                                   0.00
2          N5-C6-C7-O8 -172°; C6-C7-O9-H22 -2°; C6-C10-C11-F12 129°; C10-C13-C14-C15 95°; C13-C14-C15-O16 58°; hydrogen bond O9-H···N5 1.90 Å; hydrogen bond N18-H···N1 2.29 Å  13.82
3          N5-C6-C7-O8 -171°; C6-C7-O9-H22 -3°; C6-C10-C11-F12 136°; C10-C13-C14-C15 102°; C13-C14-C15-O16 174°; hydrogen bond O9-H···N5 1.92 Å                                 16.10
4          N5-C6-C7-O8 -168°; C6-C7-O9-H22 -3°; C6-C10-C11-F12 60°; C10-C13-C14-C15 92°; C13-C14-C15-O16 -62°; hydrogen bond O9-H···N5 1.94 Å                                   17.33
5          N5-C6-C7-O8 -55°; C6-C7-O9-H22 179°; C6-C10-C11-F12 -39°; C10-C13-C14-C15 103°; C13-C14-C15-O16 -59°; hydrogen bond O21-H···O16 1.84 Å                               19.16

## N#Cc1nnc(/C=C(/NO)[C@@]23C[C@]2(C=O)CCCN3)s1

conformer  shape                                                                                                relative energy (kJ/mol)
1          N5-C6-C7-C8 -31°; C7-C8-N9-O10 -20°; C8-N9-O10-H23 126°; C7-C8-C11-C12 -129°; C12-C13-C14-O15 -162°  0.00
2          N5-C6-C7-C8 33°; C7-C8-N9-O10 17°; C8-N9-O10-H23 -121°; C7-C8-C11-C12 51°; C12-C13-C14-O15 6°        6.87
3          N5-C6-C7-C8 4°; C7-C8-N9-O10 17°; C8-N9-O10-H23 -119°; C7-C8-C11-C12 -138°; C12-C13-C14-O15 20°      7.43
4          N5-C6-C7-C8 -12°; C7-C8-N9-O10 18°; C8-N9-O10-H23 -122°; C7-C8-C11-C12 -132°; C12-C13-C14-O15 19°    8.11
5          N5-C6-C7-C8 27°; C7-C8-N9-O10 16°; C8-N9-O10-H23 -120°; C7-C8-C11-C12 53°; C12-C13-C14-O15 4°        9.85

## N#Cc1nnc(/C=C(\NO)[C@@]23C[C@@]2(C=O)CCCN3)s1

conformer  shape                                                                                                                                                                                                                                               relative energy (kJ/mol)
1          N5-C6-C7-C8 8°; C7-C8-N9-O10 134°; C8-N9-O10-H23 147°; C7-C8-C11-C12 -36°; C12-C13-C14-O15 166°; hydrogen bond N9-H···N5 1.90 Å; hydrogen bond N19-H···O10 2.13 Å                                                                                   0.00
2          N5-C6-C7-C8 8°; C7-C8-N9-O10 137°; C8-N9-O10-H23 146°; C7-C8-C11-C12 -46°; C12-C13-C14-O15 146°; C8 on C11 axial; C12 on C11 equatorial; C12 on C13 equatorial; C14 on C13 axial; hydrogen bond N9-H···N5 1.90 Å; hydrogen bond N19-H···O10 2.22 Å  4.08
3          N5-C6-C7-C8 -1°; C7-C8-N9-O10 -42°; C8-N9-O10-H23 82°; C7-C8-C11-C12 132°; C12-C13-C14-O15 146°; C8 on C11 axial; C12 on C11 equatorial; C12 on C13 equatorial; C14 on C13 axial; hydrogen bond O10-H···N5 1.76 Å                                   6.80
4          N5-C6-C7-C8 -4°; C7-C8-N9-O10 -146°; C8-N9-O10-H23 -118°; C7-C8-C11-C12 -112°; C12-C13-C14-O15 151°; hydrogen bond N9-H···N5 1.94 Å                                                                                                                 8.36
5          N5-C6-C7-C8 -2°; C7-C8-N9-O10 51°; C8-N9-O10-H23 -87°; C7-C8-C11-C12 140°; C12-C13-C14-O15 150°; hydrogen bond O10-H···N5 1.79 Å                                                                                                                    21.11